**Calculated bond dissociation enthalpies (isolated molecules, 298.15 K, some bonds left out, ±2 kJ/mol)**

CC(=O)OC1CCCCC1CN

{"bond": "C-H", "radicals_formed": "CC(=O)OC1[CH]CCCC1CN + hydrogen atom, [H]", "bond_dissociation_enthalpy_kj_per_mol": 417.5}
{"bond": "C-O", "radicals_formed": "acetyl radical, C[C]=O + NCC1CCCCC1[O]", "bond_dissociation_enthalpy_kj_per_mol": 416.6}
{"bond": "C-H", "radicals_formed": "CC(=O)O[C]1CCCCC1CN + hydrogen atom, [H]", "bond_dissociation_enthalpy_kj_per_mol": 416.2}
{"bond": "N-H", "radicals_formed": "CC(=O)OC1CCCCC1C[NH] + hydrogen atom, [H]", "bond_dissociation_enthalpy_kj_per_mol": 415.0}
{"bond": "C-H", "radicals_formed": "CC(=O)OC1CCC[CH]C1CN + hydrogen atom, [H]", "bond_dissociation_enthalpy_kj_per_mol": 412.6}
{"bond": "C-H", "radicals_formed": "[CH2]C(=O)OC1CCCCC1CN + hydrogen atom, [H]", "bond_dissociation_enthalpy_kj_per_mol": 412.1}
{"bond": "C-H", "radicals_formed": "CC(=O)OC1C[CH]CCC1CN + hydrogen atom, [H]", "bond_dissociation_enthalpy_kj_per_mol": 411.9}
{"bond": "C-H", "radicals_formed": "CC(=O)OC1CC[CH]CC1CN + hydrogen atom, [H]", "bond_dissociation_enthalpy_kj_per_mol": 408.2}
{"bond": "C-H", "radicals_formed": "CC(=O)OC1CCCC[C]1CN + hydrogen atom, [H]", "bond_dissociation_enthalpy_kj_per_mol": 404.3}
{"bond": "C-C", "radicals_formed": "methyl radical, [CH3] + NCC1CCCCC1O[C]=O", "bond_dissociation_enthalpy_kj_per_mol": 388.7}
{"bond": "C-H", "radicals_formed": "CC(=O)OC1CCCCC1[CH]N + hydrogen atom, [H]", "bond_dissociation_enthalpy_kj_per_mol": 383.0}
{"bond": "C-O", "radicals_formed": "CC([O])=O + NCC1[CH]CCCC1", "bond_dissociation_enthalpy_kj_per_mol": 378.9}
{"bond": "C-N", "radicals_formed": "[CH2]C1CCCCC1OC(C)=O + amino radical, [NH2]", "bond_dissociation_enthalpy_kj_per_mol": 356.8}
{"bond": "C-C", "radicals_formed": "CC(=O)OC1[CH]CCCC1 + [CH2]N", "bond_dissociation_enthalpy_kj_per_mol": 343.3}

CCCNCS(C)(=O)=O

{"bond": "C-H", "radicals_formed": "[CH2]S(=O)(=O)CNCCC + hydrogen atom, [H]", "bond_dissociation_enthalpy_kj_per_mol": 437.2}
{"bond": "C-H", "radicals_formed": "[CH2]CCNCS(C)(=O)=O + hydrogen atom, [H]", "bond_dissociation_enthalpy_kj_per_mol": 422.5}
{"bond": "C-H", "radicals_formed": "C[CH]CNCS(C)(=O)=O + hydrogen atom, [H]", "bond_dissociation_enthalpy_kj_per_mol": 413.0}
{"bond": "N-H", "radicals_formed": "CCC[N]CS(C)(=O)=O + hydrogen atom, [H]", "bond_dissociation_enthalpy_kj_per_mol": 396.3}
{"bond": "C-H", "radicals_formed": "CC[CH]NCS(C)(=O)=O + hydrogen atom, [H]", "bond_dissociation_enthalpy_kj_per_mol": 382.4}
{"bond": "C-C", "radicals_formed": "methyl radical, [CH3] + [CH2]CNCS(C)(=O)=O", "bond_dissociation_enthalpy_kj_per_mol": 375.4}
{"bond": "C-H", "radicals_formed": "CCCN[CH]S(C)(=O)=O + hydrogen atom, [H]", "bond_dissociation_enthalpy_kj_per_mol": 367.7}
{"bond": "C-N", "radicals_formed": "CCC[NH] + [CH2]S(C)(=O)=O", "bond_dissociation_enthalpy_kj_per_mol": 359.9}
{"bond": "C-N", "radicals_formed": "[CH2]CC + CS(=O)(=O)C[NH]", "bond_dissociation_enthalpy_kj_per_mol": 352.4}
{"bond": "C-C", "radicals_formed": "ethyl radical, [CH2]C + [CH2]NCS(C)(=O)=O", "bond_dissociation_enthalpy_kj_per_mol": 339.8}
{"bond": "C-S", "radicals_formed": "CCCNC[S](=O)=O + methyl radical, [CH3]", "bond_dissociation_enthalpy_kj_per_mol": 276.3}
{"bond": "C-S", "radicals_formed": "[CH2]NCCC + C[S](=O)=O", "bond_dissociation_enthalpy_kj_per_mol": 272.3}

O=C(C[N+](=O)[O-])c1cccc(Cl)c1

{"bond": "C-H", "radicals_formed": "O=C(C[N+](=O)[O-])c1cc[c]c(Cl)c1 + hydrogen atom, [H]", "bond_dissociation_enthalpy_kj_per_mol": 480.6}
{"bond": "C-H", "radicals_formed": "O=C(C[N+](=O)[O-])c1[c]c(Cl)ccc1 + hydrogen atom, [H]", "bond_dissociation_enthalpy_kj_per_mol": 474.8}
{"bond": "C-H", "radicals_formed": "O=C(C[N+](=O)[O-])c1c[c]cc(Cl)c1 + hydrogen atom, [H]", "bond_dissociation_enthalpy_kj_per_mol": 474.3}
{"bond": "C-H", "radicals_formed": "O=C(C[N+](=O)[O-])c1[c]ccc(Cl)c1 + hydrogen atom, [H]", "bond_dissociation_enthalpy_kj_per_mol": 472.7}
{"bond": "C-C", "radicals_formed": "O=[C]C[N+](=O)[O-] + Clc1c[c]ccc1", "bond_dissociation_enthalpy_kj_per_mol": 411.9}
{"bond": "C-H", "radicals_formed": "O=C([CH][N+](=O)[O-])c1cccc(Cl)c1 + hydrogen atom, [H]", "bond_dissociation_enthalpy_kj_per_mol": 407.1}
{"bond": "C-Cl", "radicals_formed": "O=C(C[N+](=O)[O-])c1c[c]ccc1 + chlorine atom, [Cl]", "bond_dissociation_enthalpy_kj_per_mol": 403.4}
{"bond": "C-C", "radicals_formed": "O=[C]c1cccc(Cl)c1 + [CH2][N+](=O)[O-]", "bond_dissociation_enthalpy_kj_per_mol": 333.8}
{"bond": "C-N", "radicals_formed": "[CH2]C(=O)c1cccc(Cl)c1 + O=[N+][O-]", "bond_dissociation_enthalpy_kj_per_mol": 211.4}

CNc1cc(C(=O)OC2CCCC2)nc2nc(N(C)C)ccc12

{"bond": "C-H", "radicals_formed": "CNc1[c]c(C(=O)OC2CCCC2)nc2nc(N(C)C)ccc12 + hydrogen atom, [H]", "bond_dissociation_enthalpy_kj_per_mol": 482.6}
{"bond": "C-H", "radicals_formed": "CNc1cc(C(=O)OC2CCCC2)nc2nc(N(C)C)[c]cc12 + hydrogen atom, [H]", "bond_dissociation_enthalpy_kj_per_mol": 463.0}
{"bond": "C-H", "radicals_formed": "CNc1cc(C(=O)OC2CCCC2)nc2nc(N(C)C)c[c]c12 + hydrogen atom, [H]", "bond_dissociation_enthalpy_kj_per_mol": 458.7}
{"bond": "C-N", "radicals_formed": "C[NH] + CN(C)c1ccc2[c]cc(C(=O)OC3CCCC3)nc2n1", "bond_dissociation_enthalpy_kj_per_mol": 430.1}
{"bond": "C-O", "radicals_formed": "CNc1cc([C]=O)nc2nc(N(C)C)ccc12 + [O]C1CCCC1", "bond_dissociation_enthalpy_kj_per_mol": 417.6}
{"bond": "C-C", "radicals_formed": "CNc1c[c]nc2nc(N(C)C)ccc12 + O=[C]OC1CCCC1", "bond_dissociation_enthalpy_kj_per_mol": 411.5}
{"bond": "C-H", "radicals_formed": "CNc1cc(C(=O)O[C]2CCCC2)nc2nc(N(C)C)ccc12 + hydrogen atom, [H]", "bond_dissociation_enthalpy_kj_per_mol": 408.6}
{"bond": "C-H", "radicals_formed": "CNc1cc(C(=O)OC2[CH]CCC2)nc2nc(N(C)C)ccc12 + hydrogen atom, [H]", "bond_dissociation_enthalpy_kj_per_mol": 405.9}
{"bond": "C-H", "radicals_formed": "CNc1cc(C(=O)OC2C[CH]CC2)nc2nc(N(C)C)ccc12 + hydrogen atom, [H]", "bond_dissociation_enthalpy_kj_per_mol": 404.1}
{"bond": "C-N", "radicals_formed": "CNc1cc(C(=O)OC2CCCC2)nc2n[c]ccc12 + C[N]C", "bond_dissociation_enthalpy_kj_per_mol": 403.8}
{"bond": "C-H", "radicals_formed": "[CH2]Nc1cc(C(=O)OC2CCCC2)nc2nc(N(C)C)ccc12 + hydrogen atom, [H]", "bond_dissociation_enthalpy_kj_per_mol": 387.4}
{"bond": "N-H", "radicals_formed": "C[N]c1cc(C(=O)OC2CCCC2)nc2nc(N(C)C)ccc12 + hydrogen atom, [H]", "bond_dissociation_enthalpy_kj_per_mol": 378.6}
{"bond": "C-O", "radicals_formed": "CNc1cc(C([O])=O)nc2nc(N(C)C)ccc12 + [CH]1CCCC1", "bond_dissociation_enthalpy_kj_per_mol": 367.4}
{"bond": "C-N", "radicals_formed": "C[N]c1ccc2c(NC)cc(C(=O)OC3CCCC3)nc2n1 + methyl radical, [CH3]", "bond_dissociation_enthalpy_kj_per_mol": 317.2}
{"bond": "C-N", "radicals_formed": "methyl radical, [CH3] + CN(C)c1ccc2c([NH])cc(C(=O)OC3CCCC3)nc2n1", "bond_dissociation_enthalpy_kj_per_mol": 316.2}